Conformers, computed (gas phase, atoms numbered as in the SMILES, hydrogens last, ±0.004 eV):

C1CC[C@@H]2N[C@H]3CCC[C@@H]3[C@@H]2CNC1:

| conformer | shape | relative energy (eV) |
| --- | --- | --- |
| 1 | differs in other angles | 0.000 |
| 2 | differs in other angles | 0.054 |
| 3 | differs in other angles | 0.121 |
| 4 | differs in other angles | 0.143 |
| 5 | differs in other angles | 0.280 |

C1CC[C@@H]2N[C@@H]3CCCC[C@@H]3C[C@@H]2C1:

| conformer | shape | relative energy (eV) |
| --- | --- | --- |
| 1 | differs in other angles | 0.000 |
| 2 | differs in other angles | 0.000 |
| 3 | differs in other angles | 0.065 |
| 4 | differs in other angles | 0.089 |

C1CC[C@@H]2N[C@@H]3CCCC[C@@H]3C[C@H]2C1:

| conformer | shape | relative energy (eV) |
| --- | --- | --- |
| 1 | N5 on C4 equatorial; C12 on C13 equatorial; C3 on C4 equatorial; C7 on C6 equatorial; C10 on C11 axial; C14 on C13 equatorial; N5 on C6 axial; C12 on C11 equatorial | 0.000 |
| 2 | differs in other angles | 0.270 |

C1CC[C@@H]2N[C@@H]3CCCC[C@H]3C[C@H]2C1:

| conformer | shape | relative energy (eV) |
| --- | --- | --- |
| 1 | differs in other angles | 0.000 |
| 2 | differs in other angles | 0.026 |
| 3 | differs in other angles | 0.299 |

C1CC[C@@H]2N[C@@H]3CCCC[C@@H]3C[C@H]2SC1:

| conformer | shape | relative energy (eV) |
| --- | --- | --- |
| 1 | C3 on C4 equatorial; C7 on C6 equatorial; C10 on C11 axial; S14 on C13 equatorial; N5 on C6 axial; C12 on C11 equatorial | 0.000 |
| 2 | differs in other angles | 0.224 |
| 3 | differs in other angles | 0.265 |
| 4 | differs in other angles | 0.324 |
| 5 | differs in other angles | 0.363 |

C1CC[C@@H]2N[C@@H]3CCCC[C@H]3C[C@@H]2SC1:

| conformer | shape | relative energy (eV) |
| --- | --- | --- |
| 1 | C3 on C4 equatorial; C7 on C6 equatorial; C10 on C11 equatorial; S14 on C13 axial; N5 on C6 equatorial; C12 on C11 equatorial | 0.000 |
| 2 | C3 on C4 equatorial; C7 on C6 equatorial; C10 on C11 equatorial; S14 on C13 axial; N5 on C6 equatorial; C12 on C11 equatorial | 0.012 |
| 3 | differs in other angles | 0.197 |
| 4 | differs in other angles | 0.269 |